Vibrations (computed, gas phase, harmonic)

**C=C[C@H](OC(C)=O)S/C=C\CC(=O)O, C9H12O4S**

Harmonic vibrations (cm^-1): 24, 33, 48, 53, 69, 86, 107, 137, 153, 175, 192, 206, 248, 339, 366, 419, 433, 466, 528, 560, 583, 603, 617, 631, 655, 723, 741, 765, 810, 906, 916, 950, 959, 964, 985, 1016, 1032, 1044, 1047, 1076, 1137, 1157, 1238, 1254, 1256, 1269, 1305, 1321, 1357, 1377, 1386, 1415, 1450, 1477, 1486, 1491, 1662, 1691, 1810, 1816, 3059, 3060, 3089, 3141, 3147, 3161, 3163, 3178, 3180, 3183, 3258, 3770
Zero-point energy: 126.4 kcal/mol
Entropy at 298.15 K (vibrations below 60 cm^-1 counted as 60): 534.9 J/(mol K)
Rotational constants (GHz): 0.763, 0.434, 0.350

**C=C[C@H](OC(C)=O)S/C=C\CCO, C9H14O3S**

Harmonic vibrations (cm^-1): 22, 34, 45, 57, 66, 72, 98, 126, 136, 186, 225, 236, 270, 337, 357, 382, 413, 440, 515, 553, 579, 599, 626, 646, 729, 762, 836, 866, 916, 922, 950, 955, 965, 1011, 1014, 1024, 1044, 1072, 1090, 1107, 1130, 1194, 1222, 1258, 1268, 1274, 1320, 1343, 1362, 1381, 1390, 1412, 1426, 1450, 1479, 1484, 1487, 1519, 1655, 1694, 1802, 3006, 3037, 3067, 3092, 3094, 3106, 3142, 3152, 3164, 3183, 3183, 3184, 3260, 3806
Zero-point energy: 137.7 kcal/mol
Entropy at 298.15 K (vibrations below 60 cm^-1 counted as 60): 534.2 J/(mol K)
Rotational constants (GHz): 1.068, 0.382, 0.310

**C=C[C@H](OC(C)=O)S/C=C/COC, C9H14O3S**

Harmonic vibrations (cm^-1): 12, 25, 52, 61, 71, 84, 99, 111, 138, 161, 183, 231, 247, 277, 338, 376, 393, 416, 446, 530, 564, 602, 627, 652, 773, 818, 837, 918, 945, 949, 959, 974, 1008, 1016, 1030, 1045, 1071, 1097, 1134, 1154, 1185, 1213, 1260, 1261, 1270, 1312, 1321, 1324, 1356, 1391, 1410, 1450, 1476, 1480, 1487, 1496, 1499, 1519, 1668, 1690, 1814, 2994, 2998, 3056, 3064, 3090, 3096, 3139, 3141, 3153, 3161, 3164, 3182, 3183, 3257
Zero-point energy: 137.2 kcal/mol
Entropy at 298.15 K (vibrations below 60 cm^-1 counted as 60): 538.6 J/(mol K)
Rotational constants (GHz): 0.819, 0.435, 0.384

**C=C[C@H](OC(C)=O)S/C=C/N, C7H11NO2S**

Harmonic vibrations (cm^-1): 39, 52, 66, 84, 90, 101, 169, 187, 214, 276, 297, 329, 382, 407, 434, 468, 552, 589, 594, 628, 649, 795, 815, 863, 921, 947, 950, 974, 1014, 1027, 1043, 1068, 1088, 1137, 1210, 1250, 1263, 1317, 1320, 1335, 1374, 1408, 1451, 1482, 1489, 1644, 1691, 1694, 1802, 3059, 3103, 3141, 3161, 3161, 3177, 3178, 3185, 3257, 3576, 3686
Zero-point energy: 109.6 kcal/mol
Entropy at 298.15 K (vibrations below 60 cm^-1 counted as 60): 480.3 J/(mol K)
Rotational constants (GHz): 1.221, 0.770, 0.549

**C=C[C@H](OC(C)=O)S/C=C/[S@](C)=O, C8H12O3S2**

Harmonic vibrations (cm^-1): 14, 24, 48, 58, 70, 91, 104, 108, 172, 204, 207, 238, 243, 270, 317, 338, 374, 413, 444, 486, 564, 603, 626, 653, 690, 749, 760, 786, 856, 917, 948, 954, 956, 962, 974, 1013, 1029, 1046, 1072, 1114, 1137, 1176, 1259, 1274, 1294, 1322, 1328, 1359, 1412, 1452, 1453, 1471, 1479, 1487, 1617, 1691, 1815, 3042, 3066, 3092, 3142, 3149, 3155, 3159, 3165, 3182, 3184, 3184, 3261
Zero-point energy: 119.1 kcal/mol
Entropy at 298.15 K (vibrations below 60 cm^-1 counted as 60): 540.2 J/(mol K)
Rotational constants (GHz): 0.900, 0.325, 0.306

**C=C[C@H](OC(C)=O)S/C=C/[S@@](C)=O, C8H12O3S2**

Harmonic vibrations (cm^-1): 18, 24, 51, 60, 69, 92, 105, 109, 172, 202, 208, 238, 244, 276, 313, 335, 373, 414, 444, 485, 564, 604, 625, 652, 690, 747, 765, 786, 857, 917, 949, 957, 959, 962, 974, 1014, 1030, 1046, 1072, 1114, 1138, 1177, 1260, 1274, 1292, 1322, 1328, 1360, 1412, 1452, 1453, 1470, 1480, 1487, 1615, 1692, 1814, 3043, 3067, 3091, 3142, 3150, 3152, 3159, 3165, 3183, 3184, 3184, 3261
Zero-point energy: 119.1 kcal/mol
Entropy at 298.15 K (vibrations below 60 cm^-1 counted as 60): 539.9 J/(mol K)
Rotational constants (GHz): 1.008, 0.302, 0.295